**Reaction thermochemistry (computed, isolated molecules, 298.15 K, machine-learned potential, ±0.6 kcal/mol)**

{"reaction": "CC(=O)O (acetic acid) + CC(C)CS ⇌ CC(C)(CS)C(=O)O + C (methane)", "delta_h_kcal_per_mol": -3.9, "delta_g_kcal_per_mol": -0.6}
{"reaction": "COC(=O)C(C)(C)CS + O (water) ⇌ CC(C)(CS)C(=O)O + CO (methanol)", "delta_h_kcal_per_mol": 5.1, "delta_g_kcal_per_mol": 3.8}
{"reaction": "CC(C)(C(=O)O)C(S)Cl + Cl (hydrogen chloride) ⇌ CC(C)(CS)C(=O)O + ClCl (chlorine)", "delta_h_kcal_per_mol": 26.5, "delta_g_kcal_per_mol": 25.9}
{"reaction": "CNC(=O)C(C)(C)CS + O (water) ⇌ CC(C)(CS)C(=O)O + CN (methylamine)", "delta_h_kcal_per_mol": 5.4, "delta_g_kcal_per_mol": 4.6}
{"reaction": "CC(C)CS + O=C=O (carbon dioxide) ⇌ CC(C)(CS)C(=O)O", "delta_h_kcal_per_mol": 5.2, "delta_g_kcal_per_mol": 16.5}
{"reaction": "CC(CS)(CCl)C(=O)O + Cl (hydrogen chloride) ⇌ CC(C)(CS)C(=O)O + ClCl (chlorine)", "delta_h_kcal_per_mol": 27.8, "delta_g_kcal_per_mol": 27.3}
{"reaction": "CC(CS)(CCl)C(F)(F)F + Cl (hydrogen chloride) ⇌ CC(C)(CS)C(F)(F)F + ClCl (chlorine)", "delta_h_kcal_per_mol": 25.4, "delta_g_kcal_per_mol": 24.6}
{"reaction": "CC (ethane) + CC(CS)C(F)(F)F ⇌ CC(C)(CS)C(F)(F)F + C (methane)", "delta_h_kcal_per_mol": -4.9, "delta_g_kcal_per_mol": -3.3}
{"reaction": "CC(C)(C(S)Cl)C(F)(F)F + Cl (hydrogen chloride) ⇌ CC(C)(CS)C(F)(F)F + ClCl (chlorine)", "delta_h_kcal_per_mol": 23.8, "delta_g_kcal_per_mol": 22.9}
{"reaction": "CC(C)(C)CS + FC(F)F (fluoroform) ⇌ CC(C)(CS)C(F)(F)F + C (methane)", "delta_h_kcal_per_mol": -8.3, "delta_g_kcal_per_mol": -6.4}